Calculated geometry and vibrations (gas phase, Å, at the energy minimum):

**O=C(NCCO)OCc1ccccc1, C10H13NO3**

Harmonic vibrations (cm^-1): 18, 34, 36, 80, 90, 152, 161, 202, 271, 301, 352, 391, 411, 426, 451, 498, 551, 605, 618, 629, 699, 711, 770, 792, 825, 838, 863, 917, 945, 983, 993, 1010, 1013, 1019, 1026, 1051, 1102, 1109, 1133, 1174, 1177, 1200, 1245, 1259, 1276, 1290, 1321, 1340, 1368, 1385, 1404, 1407, 1480, 1486, 1491, 1498, 1510, 1534, 1568, 1635, 1655, 1760, 3001, 3050, 3086, 3093, 3114, 3154, 3172, 3184, 3194, 3202, 3210, 3668, 3699
Zero-point energy: 6.098 eV
Entropy at 298.15 K (vibrations below 60 cm^-1 counted as 60): 482.4 J/(mol K)
Rotational constants (GHz): 1.261, 0.369, 0.326

27
O=C(NCCO)OCc1ccccc1
O -0.9908 -1.3162 -0.8158
C -1.4569 -0.6272 0.0742
N -1.8220 -1.0775 1.2896
C -1.8763 -2.4928 1.6278
C -0.5204 -3.1883 1.6697
O -0.0809 -3.6428 0.4122
O -1.6768 0.6963 -0.0315
C -1.1506 1.3140 -1.2269
C 0.2921 1.6868 -1.0565
C 1.3051 0.8161 -1.4565
C 2.6392 1.1617 -1.2704
C 2.9703 2.3791 -0.6852
C 1.9645 3.2531 -0.2857
C 0.6317 2.9061 -0.4715
H -2.2178 -0.4023 1.9164
H -2.5196 -3.0234 0.9237
H -2.3348 -2.5476 2.6136
H -0.6069 -4.0724 2.3010
H 0.2078 -2.5129 2.1325
H -0.2316 -2.9233 -0.2160
H -1.7676 2.1980 -1.3609
H -1.2904 0.6339 -2.0625
H 1.0414 -0.1337 -1.9004
H 3.4186 0.4809 -1.5816
H 4.0076 2.6472 -0.5428
H 2.2177 4.2015 0.1661
H -0.1524 3.5856 -0.1626

**CC(C)(C)c1cccc(C(=O)CC=O)c1, C13H16O2**

Harmonic vibrations (cm^-1): 31, 48, 54, 83, 111, 135, 158, 219, 236, 263, 278, 317, 323, 328, 336, 371, 386, 429, 446, 477, 508, 535, 565, 612, 684, 713, 731, 791, 824, 874, 904, 933, 948, 952, 958, 962, 965, 1008, 1016, 1048, 1055, 1061, 1091, 1111, 1150, 1184, 1199, 1246, 1248, 1267, 1290, 1328, 1331, 1359, 1402, 1403, 1414, 1432, 1453, 1473, 1488, 1491, 1496, 1511, 1514, 1524, 1530, 1629, 1651, 1728, 1776, 2957, 3028, 3029, 3033, 3075, 3105, 3106, 3108, 3112, 3114, 3116, 3148, 3188, 3201, 3209, 3215
Zero-point energy: 7.076 eV
Entropy at 298.15 K (vibrations below 60 cm^-1 counted as 60): 510.7 J/(mol K)
Rotational constants (GHz): 0.854, 0.445, 0.322

31
CC(C)(C)c1cccc(C(=O)CC=O)c1
C 0.5924 -2.3210 -2.1987
C 0.2199 -1.6976 -0.8563
C -1.1425 -2.2540 -0.4275
C 1.2778 -2.0972 0.1794
C 0.1487 -0.1767 -0.9306
C 0.4461 0.5462 -2.0834
C 0.3946 1.9420 -2.0982
C 0.0476 2.6427 -0.9585
C -0.2668 1.9367 0.2068
C -0.6209 2.7058 1.4295
O -0.4927 3.9115 1.4872
C -1.1261 1.9389 2.6483
C 0.0385 1.3570 3.4139
O 0.2421 0.1736 3.5324
C -0.2177 0.5452 0.2105
H 1.5752 -1.9918 -2.5372
H -0.1392 -2.0794 -2.9706
H 0.6228 -3.4055 -2.0949
H -1.1015 -3.3431 -0.3852
H -1.9192 -1.9667 -1.1368
H -1.4309 -1.8934 0.5592
H 1.0345 -1.7147 1.1704
H 1.3437 -3.1841 0.2435
H 2.2574 -1.7103 -0.1027
H 0.7264 0.0292 -2.9893
H 0.6328 2.4736 -3.0087
H 0.0121 3.7222 -0.9434
H -1.6261 2.6704 3.2817
H -1.8084 1.1381 2.3753
H 0.7215 2.0964 3.8641
H -0.4423 0.0059 1.1199

**O=C(CB(O)O)/N=C\C(F)F, C4H6BF2NO3**

Harmonic vibrations (cm^-1): 26, 30, 58, 92, 120, 189, 234, 278, 334, 376, 423, 456, 520, 566, 592, 609, 696, 719, 761, 809, 871, 891, 918, 1029, 1034, 1109, 1117, 1139, 1159, 1168, 1300, 1357, 1384, 1398, 1416, 1443, 1466, 1733, 1747, 3039, 3106, 3131, 3145, 3714, 3853
Zero-point energy: 3.196 eV
Entropy at 298.15 K (vibrations below 60 cm^-1 counted as 60): 441.8 J/(mol K)
Rotational constants (GHz): 2.785, 0.483, 0.473

17
O=C(CB(O)O)/N=C\C(F)F
O -1.1231 0.0821 1.0772
C -0.0668 0.1928 0.4853
C 0.0751 0.8027 -0.8722
B -0.8882 2.0437 -1.1156
O -2.0295 2.2268 -0.4120
O -0.5384 2.9179 -2.0959
N 1.1373 -0.1586 1.1223
C 1.4518 -1.3590 1.3576
C 0.6427 -2.5684 0.9391
F 0.1514 -2.3929 -0.3106
F 1.4608 -3.6459 0.9186
H 1.1138 1.0383 -1.0899
H -0.2288 0.0255 -1.5817
H -2.1344 1.5288 0.2490
H -1.1913 3.6143 -2.1963
H 2.3582 -1.5749 1.9152
H -0.1904 -2.7733 1.6099

**CC(C)(C)/C=C(/N)C1CC1, C9H17N**

Harmonic vibrations (cm^-1): 33, 51, 127, 155, 223, 254, 275, 292, 301, 319, 340, 358, 376, 396, 459, 500, 590, 598, 721, 744, 795, 815, 839, 843, 926, 942, 943, 954, 960, 985, 1052, 1055, 1056, 1089, 1097, 1143, 1171, 1205, 1212, 1230, 1244, 1291, 1310, 1361, 1394, 1397, 1422, 1453, 1471, 1485, 1490, 1496, 1507, 1511, 1513, 1527, 1643, 1708, 3020, 3023, 3031, 3094, 3097, 3101, 3104, 3106, 3112, 3132, 3142, 3152, 3184, 3232, 3248, 3533, 3637
Zero-point energy: 6.670 eV
Entropy at 298.15 K (vibrations below 60 cm^-1 counted as 60): 435.3 J/(mol K)
Rotational constants (GHz): 2.120, 0.869, 0.739

27
CC(C)(C)/C=C(/N)C1CC1
C -0.5531 -1.3029 1.6893
C -0.7841 -1.2255 0.1757
C -1.9285 -0.2503 -0.1038
C -1.2133 -2.6081 -0.3241
C 0.5169 -0.8796 -0.5187
C 1.0913 0.3098 -0.7620
N 2.4095 0.3830 -1.2584
C 0.4780 1.6436 -0.4873
C 0.5763 2.2573 0.8857
C 1.3407 2.8569 -0.2574
H 0.2396 -2.0143 1.9233
H -1.4634 -1.6247 2.2003
H -0.2628 -0.3291 2.0832
H -2.0614 -0.1001 -1.1760
H -2.8570 -0.6592 0.2988
H -1.7628 0.7162 0.3663
H -0.4374 -3.3496 -0.1285
H -1.4019 -2.5898 -1.3983
H -2.1257 -2.9308 0.1791
H 1.1106 -1.7497 -0.7919
H 2.5261 1.1076 -1.9502
H 2.7445 -0.5009 -1.6100
H -0.4487 1.8318 -1.0080
H -0.2847 2.7855 1.2676
H 1.1454 1.7084 1.6209
H 2.4104 2.7187 -0.2530
H 0.9956 3.7958 -0.6626

**C=C(C)CN=C=N, C5H8N2**

Harmonic vibrations (cm^-1): 27, 64, 169, 201, 241, 390, 415, 477, 517, 605, 644, 719, 842, 923, 930, 968, 975, 1000, 1059, 1081, 1243, 1321, 1367, 1378, 1417, 1456, 1484, 1500, 1506, 1711, 2194, 3036, 3040, 3092, 3102, 3134, 3144, 3233, 3587
Zero-point energy: 3.360 eV
Entropy at 298.15 K (vibrations below 60 cm^-1 counted as 60): 368.3 J/(mol K)
Rotational constants (GHz): 5.827, 1.381, 1.265

15
C=C(C)CN=C=N
C -0.1836 0.7759 1.8142
C 0.4408 0.1698 0.8039
C 1.7976 0.5729 0.3164
C -0.1993 -0.9956 0.1023
N -0.2924 -0.7453 -1.3362
C -1.3263 -0.5750 -1.9513
N -2.3092 -0.5413 -2.6891
H 0.2771 1.5979 2.3443
H -1.1665 0.4612 2.1375
H 1.7557 0.8578 -0.7345
H 2.1903 1.4063 0.8940
H 2.4950 -0.2632 0.3913
H 0.4274 -1.8804 0.2247
H -1.1790 -1.2054 0.5318
H -2.7275 0.3643 -2.8492

**NCc1cccc(NC(=O)c2nccs2)c1/N=C/[C@@H]1CCOS1, C15H16N4O2S2**

Harmonic vibrations (cm^-1): 21, 26, 33, 35, 49, 65, 69, 90, 113, 129, 134, 178, 191, 222, 228, 257, 266, 288, 308, 318, 326, 377, 403, 438, 471, 486, 504, 531, 556, 570, 582, 605, 616, 630, 673, 696, 731, 732, 746, 753, 772, 775, 787, 809, 850, 862, 892, 898, 903, 908, 923, 928, 942, 982, 993, 1017, 1028, 1047, 1066, 1083, 1097, 1104, 1136, 1158, 1167, 1188, 1193, 1197, 1216, 1248, 1256, 1268, 1292, 1298, 1308, 1309, 1351, 1354, 1359, 1379, 1413, 1424, 1441, 1477, 1488, 1505, 1512, 1529, 1530, 1578, 1630, 1647, 1653, 1690, 1736, 3009, 3034, 3060, 3065, 3082, 3106, 3124, 3132, 3169, 3200, 3231, 3251, 3262, 3490, 3526, 3580
Zero-point energy: 8.206 eV
Entropy at 298.15 K (vibrations below 60 cm^-1 counted as 60): 642.2 J/(mol K)
Rotational constants (GHz): 0.278, 0.133, 0.093

39
NCc1cccc(NC(=O)c2nccs2)c1/N=C/[C@@H]1CCOS1
N -1.1504 -1.3622 -3.4418
C -2.0662 -1.5118 -2.3027
C -2.2071 -0.2063 -1.5669
C -3.2212 0.6680 -1.9632
C -3.4044 1.8894 -1.3342
C -2.5969 2.2619 -0.2659
C -1.5982 1.3925 0.1609
N -0.7581 1.6564 1.2484
C -0.6856 2.7819 1.9949
O -1.3339 3.8050 1.8501
C 0.3250 2.6784 3.0852
N 1.0805 1.6387 3.3145
C 1.8932 1.8778 4.3884
C 1.7457 3.1064 4.9671
S 0.5489 4.0071 4.1479
C -1.3760 0.1686 -0.5039
N -0.3613 -0.6437 0.0482
C 0.4698 -1.2271 -0.7231
C 1.5038 -2.1385 -0.1595
C 2.9169 -1.8563 -0.7006
C 3.5418 -3.2002 -1.0448
O 2.5145 -3.9413 -1.6999
S 1.1720 -3.8562 -0.7164
H -1.5003 -0.6450 -4.0646
H -1.1130 -2.2237 -3.9721
H -1.6592 -2.2813 -1.6465
H -3.0669 -1.8365 -2.6034
H -3.8773 0.3716 -2.7720
H -4.1903 2.5546 -1.6617
H -2.7344 3.2013 0.2419
H -0.1450 0.8972 1.5198
H 2.5824 1.1155 4.7142
H 2.2736 3.5077 5.8148
H 0.4432 -1.1181 -1.8106
H 1.4594 -2.1203 0.9269
H 3.5034 -1.3042 0.0312
H 2.8408 -1.2573 -1.6078
H 3.8634 -3.7307 -0.1451
H 4.3673 -3.1195 -1.7476